**House of single atoms of S and Zn, Zn8S8, computed**

Start (Å):
S (-5.23, 0.00, -0.06); Zn (-2.72, 0.07, 0.08); S (-0.20, -0.09, 0.03); Zn (2.13, -0.03, 0.02); S (4.64, 0.15, 0.10); Zn (5.22, 1.78, -0.07); S (5.23, 4.25, -0.07); Zn (5.25, 6.69, -0.03); S (3.69, 8.42, -0.01); Zn (1.90, 10.11, 0.06); S (0.33, 11.89, 0.02); Zn (-1.52, 10.68, 0.10); S (-3.16, 8.93, -0.09); Zn (-5.04, 7.14, 0.06); S (-5.15, 4.95, -0.01); Zn (-5.23, 2.44, 0.03)

Relaxed: Zn8S8
Energy released: 346 kcal/mol, ±2%

* * *

**Snake of single atoms of N, N12**

Start (Å):
N (-0.03, -0.01, 0.04); N (0.86, 1.28, 0.02); N (1.98, 1.79, 0.01); N (3.10, 1.13, -0.01); N (3.84, -0.18, -0.05); N (4.69, -1.49, -0.08); N (5.95, -1.95, 0.05); N (6.95, -0.90, 0.07); N (7.69, 0.43, -0.02); N (8.59, 1.57, -0.06); N (9.67, 1.77, -0.13); N (10.72, 0.68, -0.04)

Relaxed: N6 and 3 N2
Energy released: 2618 kJ/mol, ±2%

Heated to 2200 K, 1.5 ps at each temperature: 6 N2 (nitrogen)

* * *

**Spider of single atoms of Al, Cl and H, Al11H16Cl11**

Start (Å):
H 1.13 1.41 0.08
H -0.54 1.77 0.05
Cl -1.64 0.73 -0.06
H -1.71 -0.84 -0.00
H -0.48 -1.71 -0.05
H 1.18 -1.61 0.00
Al 3.45 1.53 0.93
Cl 4.84 2.02 1.52
H 5.91 2.47 0.14
Al 7.12 3.00 -1.35
Al 1.46 3.40 0.83
Al 1.95 4.78 1.54
Al 2.26 5.97 0.13
Cl 2.84 7.14 -1.24
Cl -1.44 3.33 0.79
Cl -2.00 4.82 1.58
Cl -2.57 5.99 0.21
H -2.90 6.98 -1.31
Cl -3.48 1.34 1.01
H -4.84 1.93 1.61
H -5.95 2.35 0.22
H -7.19 2.95 -1.23
Cl -3.49 -1.31 0.87
H -4.85 -2.01 1.58
Cl -5.88 -2.51 0.11
Cl -7.03 -2.95 -1.31
Al -1.40 -3.45 0.98
Cl -1.88 -4.86 1.48
H -2.50 -6.02 0.13
H -2.92 -7.19 -1.20
H 1.45 -3.39 0.90
Al 2.13 -4.91 1.56
Al 2.57 -6.05 0.07
H 2.96 -7.14 -1.28
Al 3.42 -1.34 0.93
Al 4.83 -2.02 1.49
Al 5.93 -2.42 0.10
H 7.11 -2.83 -1.30

Relaxed: Al9H5Cl2, 4 HCl, 3 H2 (hydrogen), 2 Cl2, AlCl and AlH
Energy released: 1520 kcal/mol, ±2%

Relaxed positions (Å):
H 1.27 1.47 -0.72
H -0.18 0.82 -1.12
Cl -1.40 0.41 -1.25
H -0.42 -2.21 -2.08
H 0.02 -2.69 -2.43
H 0.79 0.60 1.44
Al 3.99 1.59 2.43
Cl 6.13 1.94 2.57
H 5.30 3.06 -0.20
Al 6.34 3.92 -1.46
Al 1.67 2.18 0.67
Al 2.46 3.72 2.43
Al 3.95 3.86 0.46
Cl 4.49 5.48 -1.08
Cl -1.41 2.96 0.63
Cl -1.36 4.54 1.84
Cl -2.43 6.57 -0.83
H -2.77 7.20 -1.88
Cl -4.50 1.06 0.76
H -5.71 1.45 0.90
H -6.87 2.83 -0.83
H -7.52 2.88 -0.49
Cl -3.10 -2.48 0.40
H -3.83 -2.77 1.40
Cl -5.56 -3.48 -1.53
Cl -7.08 -4.12 -2.64
Al -0.15 -4.24 0.89
Cl -1.16 -5.72 2.05
H -2.28 -7.38 -0.45
H -2.44 -7.61 -1.15
H 0.75 -1.91 2.28
Al 2.11 -2.95 2.79
Al 2.39 -3.06 0.27
H 2.48 -3.78 -1.14
Al 1.76 -0.51 2.12
Al 3.74 -0.70 3.83
Al 4.24 -1.32 1.50
H 4.16 -2.28 0.12

Heated to 2200 K, 1.5 ps at each temperature: Al8H3Cl2, 2 AlHCl, 4 HCl (hydrogen chloride), 3 H2, AlCl and 2 other small pieces

* * *

**Spiral of single atoms of Zn, Zn29**

Start (Å):
Zn -0.53 1.27 -0.08
Zn -2.13 -0.05 0.05
Zn -1.63 -2.23 -0.14
Zn 0.08 -3.21 0.00
Zn 2.35 -2.76 0.02
Zn 3.98 -1.38 0.03
Zn 4.24 0.95 0.02
Zn 3.62 2.98 -0.06
Zn 2.06 4.59 0.02
Zn 0.03 5.37 0.13
Zn -2.12 5.28 0.00
Zn -4.03 4.16 -0.07
Zn -5.54 2.57 -0.06
Zn -6.36 0.45 -0.04
Zn -6.34 -1.71 0.05
Zn -5.76 -3.87 0.10
Zn -4.31 -5.71 0.01
Zn -2.40 -6.75 0.01
Zn -0.34 -7.48 -0.13
Zn 2.07 -7.50 -0.01
Zn 3.99 -6.88 -0.00
Zn 5.88 -5.56 0.06
Zn 7.42 -3.96 0.01
Zn 8.21 -1.88 -0.08
Zn 8.44 0.39 0.07
Zn 8.45 2.52 -0.03
Zn 7.69 4.67 0.03
Zn 6.31 6.55 -0.04
Zn 4.75 8.19 -0.07

Relaxed: Zn29
Energy released: 2211 kJ/mol, ±2%

Heated to 2200 K, 1.5 ps at each temperature: Zn12, Zn6 and 11 Zn

* * *

**Tree of single atoms of H, Na and O, Na4H4O4**

Start (Å):
O (-0.03, 0.06, -0.06); H (-0.05, 1.75, 0.04); Na (0.02, 3.54, -0.06); O (0.00, 5.40, 0.05); H (0.11, 7.26, 0.10); Na (-0.10, 9.06, 0.08); O (-3.98, 3.84, 0.05); H (-1.96, 3.31, -0.00); Na (2.03, 3.15, 0.03); O (3.92, 3.85, 0.00); H (-2.71, 7.10, -0.03); Na (2.54, 7.24, 0.10)

Relaxed: Na4H4O4
Energy released: 2281 kJ/mol, ±2%

* * *

**Wheel of single atoms of C, H, N and O, C5H9N3O9**

Start (Å):
C (3.67, 0.06, 0.05); N (2.78, 2.21, -0.09); O (1.85, 3.26, 0.05); C (0.64, 3.56, 0.07); O (-0.63, 3.55, 0.04); O (-1.88, 3.29, 0.03); H (-2.67, 2.33, 0.17); H (-3.40, 1.27, -0.01); N (-3.77, 0.04, 0.03); H (-3.45, -1.32, -0.15); O (-2.71, -2.32, -0.04); O (-1.77, -3.41, 0.05); O (-0.63, -3.65, 0.02); H (0.72, -3.48, -0.00); C (1.78, -3.25, 0.12); N (2.76, -2.38, 0.09); O (3.33, -1.28, 0.05); H (-2.62, -0.07, -0.01); H (-1.23, 0.00, -0.05); H (0.07, 0.05, 0.04); H (1.26, -0.08, 0.02); O (2.48, -0.05, -0.01); C (-0.04, -2.49, -0.06); H (0.04, -1.20, 0.02); O (0.09, 1.25, 0.10); C (-0.02, 2.57, -0.01)

Relaxed: C2HNO4, H3N (ammonia), CHNO, HO2, CHO and 2 other small pieces
Energy released: 4771 kJ/mol, ±2%

Relaxed positions (Å):
C 4.63 -0.06 0.45
N 2.29 2.58 -0.13
O 1.34 3.31 -0.07
C 0.54 4.27 -0.03
O -1.58 5.08 0.14
O -2.98 4.78 0.29
H -2.95 3.81 0.36
H -3.17 -0.36 0.38
N -2.68 -0.14 -0.47
H -3.38 0.16 -1.14
O -2.85 -3.14 -0.52
O -2.37 -4.39 -0.62
O -0.22 -3.69 -0.34
H 2.01 -4.02 -0.10
C 3.04 -3.81 0.04
N 4.14 -3.50 0.24
O 5.28 -3.18 0.44
H -2.10 0.67 -0.29
H -2.89 -2.81 -1.43
H 0.15 0.74 1.52
H 0.73 0.29 1.42
O 3.56 -0.43 0.52
C -0.32 -2.53 -0.22
H -1.29 -1.95 -0.28
O -1.37 2.84 0.22
C -0.87 3.94 0.12

Heated to 2200 K, 1.5 ps at each temperature: H3N, H2O2, CHNO, 4 CO, NO and 2 other small pieces